**Geometry, computed (gas phase, Å, at the energy minimum)**

29
C12H14BrNO
C 0.599 -1.128 -1.388
C -0.609 -0.754 -0.794
H 2.234 3.819 -3.441
C 0.981 1.127 -2.145
H 2.321 -0.493 -2.516
C -1.433 -1.745 -0.015
H -1.814 -0.503 1.699
C 0.024 -1.470 2.064
C 1.441 3.320 -2.895
C -0.414 0.298 3.715
C 1.387 -0.205 -2.057
H 1.084 -1.142 3.920
C 0.067 -1.075 3.539
H -1.932 0.897 -0.446
H 0.499 3.437 -3.433
H -0.562 2.542 -1.619
H -1.977 -2.227 2.026
H -1.082 -2.756 -0.223
C -1.379 -1.486 1.492
H 0.673 -0.820 1.481
C -0.221 1.520 -1.563
H 0.928 -2.157 -1.319
H 1.349 3.763 -1.902
H -0.557 -1.748 4.127
Br 0.847 -3.238 1.918
N -0.799 1.383 3.815
C -1.000 0.576 -0.896
H -2.476 -1.697 -0.330
O 1.820 1.960 -2.815

Structure: COc1ccc(CC[C@H](Br)CC#N)cc1

33
C12H18BrNO
H -2.516 -0.695 0.846
H -0.982 3.091 -4.372
C -0.956 1.386 -2.193
H -1.129 1.103 -3.220
H -0.054 -0.027 2.520
C -1.472 0.589 -1.168
C 1.208 -2.834 2.855
Br -1.006 -3.063 0.271
C 0.085 3.084 -4.145
N 1.357 -2.039 1.649
H -0.387 2.339 1.504
C -1.809 0.019 1.264
C -0.702 -0.741 2.001
H -1.150 -1.392 2.750
H 0.673 -2.273 3.617
H 3.255 -2.747 1.181
C -0.027 2.862 -0.530
H 2.394 -1.972 -0.156
H 0.580 3.869 -4.708
H 2.197 -3.073 3.238
H 0.668 -3.766 2.652
H 0.428 -1.001 0.166
H -2.350 0.618 2.000
C 2.285 -2.631 0.703
H 1.935 -3.608 0.353
C -1.283 0.908 0.170
H 0.537 3.755 -0.299
O 0.319 3.375 -2.782
C -0.549 2.062 0.470
C 0.199 -1.535 1.082
H -2.026 -0.305 -1.426
C -0.230 2.527 -1.871
H 0.507 2.116 -4.423

Structure: COc1ccc(CC[C@H](Br)N(C)C)cc1

33
C12H18BrOP
H -2.268 3.183 1.710
H -2.129 -4.519 0.218
C 1.435 -2.735 -0.047
C 1.229 0.685 -1.699
H -0.481 4.693 0.536
H -1.422 -5.216 -1.260
Br -1.495 2.422 -0.947
H -1.299 -6.089 0.283
P 0.137 2.691 1.821
H -1.081 -0.690 -2.125
H 1.511 2.673 -0.904
H -0.402 0.757 0.503
C -1.586 2.740 2.434
H 0.520 1.020 -2.455
H 2.127 -3.325 0.536
H 2.016 1.383 0.180
H 2.218 0.687 -2.161
H 0.288 5.076 2.092
C -0.367 -1.263 -1.547
C -0.062 1.760 0.242
H -1.919 1.730 2.669
C 0.183 -3.276 -0.349
H 2.744 -1.066 -0.259
H -1.694 -2.935 -1.354
H 1.280 4.545 0.738
C 1.768 -1.471 -0.497
C 1.244 1.681 -0.535
C 0.873 -0.709 -1.257
C -1.301 -5.108 -0.181
C 0.315 4.415 1.226
O -0.054 -4.524 0.138
H -1.606 3.323 3.355
C -0.722 -2.539 -1.104

Structure: COc1ccc(CC[C@H](Br)P(C)C)cc1